**Geometry (computed, gas phase, Å, at the energy minimum)**

25
C9H13FN2
H 1.618 0.506 -0.373
N -0.647 1.612 0.606
C -0.513 3.056 0.636
N -0.927 -0.244 -0.935
C 2.479 -1.440 -0.265
C -1.710 1.176 1.491
H 0.308 3.364 -0.009
H -1.827 -0.679 -0.843
H -1.755 0.090 1.511
H -1.843 1.569 -1.141
H -2.694 1.567 1.183
C -0.025 -2.459 -0.695
H 0.889 -4.379 -0.518
H -1.428 3.570 0.299
C 1.050 -3.310 -0.499
C 2.332 -2.812 -0.281
H -0.294 3.381 1.650
F 3.703 -0.924 -0.046
H -1.504 1.525 2.501
C 1.434 -0.553 -0.446
C 0.156 -1.068 -0.678
H -1.012 -2.863 -0.877
H 3.184 -3.455 -0.126
H -0.091 1.596 -1.381
C -0.886 1.176 -0.762

Structure: CN(C)CNc1cccc(F)c1

26
C9H14N2O
H 3.630 -2.862 0.675
H -2.564 0.299 -0.727
H 1.128 0.382 -0.581
N -1.126 -0.583 0.448
C 1.542 -2.995 1.230
C 0.129 -1.189 0.491
C -1.245 2.482 -1.559
H -1.873 -1.199 0.717
H -0.564 -2.876 1.633
H -1.404 1.619 1.651
H -0.754 2.049 -2.430
C 1.237 -0.584 -0.105
N -0.986 1.665 -0.389
C -1.603 2.248 0.788
C -1.467 0.314 -0.625
C 2.481 -1.201 -0.032
C 0.290 -2.403 1.166
H -2.321 2.573 -1.779
H -2.694 2.353 0.671
H -0.847 3.482 -1.400
C 2.651 -2.409 0.632
H 3.330 0.190 -1.015
H -1.033 -0.019 -1.574
H -1.180 3.235 0.965
O 3.586 -0.637 -0.602
H 1.657 -3.936 1.751

Structure: CN(C)CNc1cccc(O)c1

25
C9H13BrN2
H 1.028 -3.207 1.102
N -0.375 1.861 0.573
C 0.724 -2.174 0.997
C -0.031 0.526 0.721
H -1.569 1.755 -1.185
C 0.307 -0.248 -0.404
H -0.434 2.514 2.564
H 1.403 -0.891 -2.794
C 0.992 -1.885 -2.678
N 1.074 -2.345 -1.372
Br -0.895 -1.675 -3.408
C 0.368 -1.419 2.102
C -0.737 2.322 -0.753
H 1.435 -2.585 -3.371
H 0.930 -3.334 -1.255
H -1.259 3.538 1.402
C -0.007 -0.087 1.983
H -0.283 0.460 2.870
C 0.691 -1.576 -0.263
H 0.233 0.179 -1.390
C -1.060 2.505 1.674
H 0.113 2.253 -1.430
H -1.021 3.368 -0.691
H 0.382 -1.874 3.083
H -2.010 2.018 1.924

Structure: CN(C)c1cccc(NCBr)c1

32
C12H18N2
N -1.409 0.701 -0.994
H -0.689 -2.487 3.135
H 0.780 0.575 0.496
C -1.984 -1.869 1.556
H -2.755 -2.571 1.845
H 0.080 3.263 -4.539
H -3.118 -1.086 -0.092
H 2.315 0.842 1.806
C 0.148 2.331 -3.999
C 1.677 -1.891 3.601
H 0.900 -1.981 4.357
C 0.006 -0.106 0.807
H -1.498 2.904 -2.645
C -0.302 1.373 -1.641
C -0.989 1.353 -4.132
C -0.807 -1.823 2.295
H 1.145 1.926 -3.912
H 2.832 -0.717 1.140
N 1.372 -0.813 2.685
C -1.185 -0.151 0.084
H 0.486 0.666 -1.941
C -0.789 2.114 -2.850
H -1.818 1.625 -4.766
H -0.739 0.301 -4.129
C -2.192 -1.046 0.465
H 3.349 -0.206 2.758
C 2.521 -0.197 2.055
C 0.203 -0.921 1.936
H 1.783 -2.860 3.097
H 2.608 -1.661 4.112
H 0.147 2.076 -0.937
H -2.078 0.335 -1.653

Structure: CN(C)c1cccc(NCC2CC2)c1

27
C10H14N2O
O 2.201 -0.347 -4.286
N 0.874 -0.833 -1.988
H 1.173 -2.738 -0.104
H -2.362 2.224 -0.100
C -1.947 1.650 2.778
H -0.776 3.010 -0.031
H 0.959 0.046 -2.473
H -2.787 0.950 2.694
C -1.609 2.654 0.572
H 3.093 -2.147 -4.206
C 0.498 -0.759 -0.653
C 0.247 -1.705 1.534
H -0.714 -0.516 3.016
H 2.673 -1.929 -1.731
H 1.385 -2.798 -2.546
H -0.286 1.203 -0.912
C -0.137 0.403 -0.202
C -0.569 0.532 1.121
H -2.340 2.642 2.985
N -1.148 1.713 1.571
C 0.698 -1.826 0.224
H -2.041 3.514 1.075
H -1.338 1.355 3.629
C 1.828 -1.803 -2.426
C 2.419 -1.404 -3.748
C -0.381 -0.560 1.992
H 0.387 -2.532 2.217

Structure: CN(C)c1cccc(NCC=O)c1

30
C10H17N3
H 0.776 2.439 0.310
H -1.444 -2.555 -2.568
C -1.116 -0.628 2.881
C -1.400 -2.216 -0.461
C 1.431 2.015 -0.452
N -1.193 -1.697 1.909
H -1.949 -3.119 -0.251
H -0.111 -0.211 2.918
C -0.275 -0.198 0.234
C 0.003 0.121 -1.096
C -1.110 -1.891 -1.782
H 3.812 2.081 -1.785
H -3.185 -2.441 1.808
N 0.652 1.302 -1.436
H 3.440 3.340 -2.743
H -1.335 -1.036 3.864
H 1.468 3.815 -1.596
H 2.734 3.706 -0.369
H -1.902 -3.661 1.745
H -0.211 -0.496 -3.148
H 0.053 0.474 1.009
N 3.040 2.598 -2.187
C 2.187 3.141 -1.130
C -0.969 -1.372 0.572
H -2.254 -2.850 3.262
C -2.191 -2.709 2.186
H -1.821 0.187 2.674
H 2.142 1.352 0.065
C -0.417 -0.743 -2.115
H 1.145 1.251 -2.316

Structure: CN(C)c1cccc(NCCN)c1